Conformers of CO[C@H]1C=C[C@H](CCO)C=C1 (computed, gas phase, atoms numbered as in the SMILES, hydrogens last, ±0.4 kJ/mol)

conformer,shape,ΔE (kJ/mol)
1,C1-O2-C3-C4 -63°; C5-C6-C7-C8 -63°; C6-C7-C8-O9 -73°; C7-C8-O9-H23 64°,0.0
2,C1-O2-C3-C4 -63°; C5-C6-C7-C8 173°; C6-C7-C8-O9 -58°; C7-C8-O9-H23 -177°,2.4
3,C1-O2-C3-C4 160°; C5-C6-C7-C8 -64°; C6-C7-C8-O9 73°; C7-C8-O9-H23 -61°,4.2
4,C1-O2-C3-C4 -63°; C5-C6-C7-C8 -62°; C6-C7-C8-O9 179°; C7-C8-O9-H23 64°,5.1
5,C1-O2-C3-C4 -63°; C5-C6-C7-C8 64°; C6-C7-C8-O9 173°; C7-C8-O9-H23 62°,6.7